Calculated positions (Å), relaxed molecules. Atoms in no particular order

atom,x (Å),y (Å),z (Å)
H1,3.424,1.122,-2.434
O2,1.236,-0.008,-1.569
H3,-4.675,-2.633,0.881
C4,1.957,0.919,-0.830
C5,4.409,0.848,-0.584
H6,-4.495,-0.615,2.553
H7,4.311,0.703,0.483
C8,-3.772,-0.842,1.785
C9,-3.891,-1.897,0.930
C10,0.050,-0.455,-1.060
H11,-0.334,-1.256,-1.674
C12,-1.837,-0.570,0.513
H13,-0.210,0.836,0.589
H14,-2.313,0.794,2.110
C15,-2.594,-0.084,1.547
H16,5.408,0.897,-0.991
C17,3.342,0.972,-1.366
C18,-0.588,-0.007,0.027
H19,1.931,0.685,0.233
S20,-2.572,-1.977,-0.164
Cl21,1.214,2.570,-0.977

Bonds of each atom but hydrogen, with their lengths:
O2: C4 1.388, C10 1.366
C4: O2 1.388, C17 1.486, H19 1.089, Cl21 1.816
C5: H7 1.081, H16 1.080, C17 1.329
C8: H6 1.079, C9 1.363, C15 1.421
C9: H3 1.076, C8 1.363, S20 1.716
C10: O2 1.366, H11 1.080, C18 1.338
C12: C15 1.371, C18 1.454, S20 1.726
C15: C8 1.421, C12 1.371, H14 1.080
C17: H1 1.082, C4 1.486, C5 1.329
C18: C10 1.338, C12 1.454, H13 1.081
S20: C9 1.716, C12 1.726
Cl21: C4 1.816

Double bonds: C5=C17, C10=C18
Aromatic bonds: C8:C9, C8:C15, C9:S20, C12:C15, C12:S20

SMILES: C=C[C@@H](Cl)O/C=C/c1cccs1

Atoms in the order of the SMILES: C5, C17, C4, Cl21, O2, C10, C18, C12, C15, C8, C9, S20


atom,x (Å),y (Å),z (Å)
C1,0.106,0.374,2.128
C2,-0.024,2.067,-1.264
N3,-0.778,-3.357,-2.212
C4,-0.240,-0.325,-0.534
C5,0.121,1.361,1.148
H6,0.240,0.645,3.165
H7,0.271,2.397,1.419
H8,-0.096,-1.717,2.554
H9,-0.578,1.739,-2.141
C10,1.344,2.388,-1.681
C11,-0.081,-0.956,1.784
C12,-0.452,-2.725,0.122
H13,-0.372,-0.587,-1.577
N14,-0.627,-3.089,-1.116
C15,-0.054,1.007,-0.187
H16,-0.490,2.985,-0.906
H17,-0.462,-3.516,0.852
N18,2.427,2.637,-2.002
C19,-0.256,-1.324,0.446

Bonds of each atom but hydrogen, with their lengths:
C1: C5 1.391, H6 1.080, C11 1.386
C2: H9 1.088, C10 1.466, C15 1.511, H16 1.090
N3: N14 1.138
C4: H13 1.083, C15 1.389, C19 1.400
C5: C1 1.391, H7 1.081, C15 1.392
C10: C2 1.466, N18 1.157
C11: C1 1.386, H8 1.083, C19 1.399
C12: N14 1.302, H17 1.076, C19 1.451
N14: N3 1.138, C12 1.302
C15: C2 1.511, C4 1.389, C5 1.392
N18: C10 1.157
C19: C4 1.400, C11 1.399, C12 1.451

Double bonds: N3=N14, C12=N14
Triple bond: C10#N18
Aromatic bonds: C1:C5, C1:C11, C4:C15, C4:C19, C5:C15, C11:C19

SMILES: N#CCc1cccc(C=[N+]=[N-])c1

Atoms in the order of the SMILES: N18, C10, C2, C15, C5, C1, C11, C19, C12, N14, N3, C4


atom,x (Å),y (Å),z (Å)
C1,-1.056,-1.147,1.394
H2,1.708,-1.296,0.668
C3,0.405,0.271,-0.051
H4,-2.211,-0.409,3.027
H5,0.417,-1.510,-2.103
C6,-0.424,2.556,-0.507
C7,1.394,-0.812,-0.243
H8,-3.122,-0.526,1.523
H9,1.436,1.703,-1.203
C10,1.218,-1.740,-1.417
H11,-0.761,4.309,-1.027
C12,-2.364,-1.014,2.133
C13,2.376,-0.784,-1.375
H14,-1.347,0.801,0.787
N15,-0.709,0.013,0.725
O16,-0.388,-2.157,1.414
H17,2.358,0.042,-2.067
H18,-2.701,-2.002,2.427
H19,3.357,-1.184,-1.172
H20,1.392,-2.791,-1.241
O21,-1.477,2.517,0.110
O22,-0.054,3.667,-1.172
C23,0.552,1.491,-0.630

Bonds of each atom but hydrogen, with their lengths:
C1: C12 1.508, N15 1.383, O16 1.211
C3: C7 1.479, N15 1.382, C23 1.358
C6: O21 1.221, O22 1.347, C23 1.450
C7: H2 1.078, C3 1.479, C10 1.507, C13 1.499
C10: H5 1.079, C7 1.507, C13 1.502, H20 1.080
C12: C1 1.508, H4 1.090, H8 1.088, H18 1.085
C13: C7 1.499, C10 1.502, H17 1.078, H19 1.079
N15: C1 1.383, C3 1.382, H14 1.016
O16: C1 1.211
O21: C6 1.221
O22: C6 1.347, H11 0.966
C23: C3 1.358, C6 1.450, H9 1.075

Double bonds: C1=O16, C3=C23, C6=O21

SMILES: CC(=O)N/C(=C\C(=O)O)C1CC1

Atoms in the order of the SMILES: C12, C1, O16, N15, C3, C23, C6, O21, O22, C7, C13, C10


atom,x (Å),y (Å),z (Å)
H1,1.776,-0.968,0.164
O2,1.210,1.133,1.863
F3,-2.142,-1.319,-4.275
F4,-1.268,-2.900,-3.104
H5,1.621,0.500,3.796
N6,-0.576,1.159,3.289
C7,-0.736,2.067,0.966
H8,-1.731,2.407,1.255
H9,-1.581,-2.148,-0.852
C10,2.217,-1.662,0.875
C11,-0.530,1.508,-1.485
C12,-1.206,-0.228,0.030
H13,2.938,0.420,2.585
C14,-1.105,-1.631,-3.484
H15,-1.408,-0.572,1.036
F16,-0.010,-1.583,-4.255
H17,-0.221,2.529,-1.665
H18,-0.158,2.940,0.662
H19,2.011,-2.680,0.551
C20,-1.294,-1.122,-1.030
S21,1.461,-1.461,2.499
C22,-0.826,1.095,-0.188
C23,1.880,0.260,2.769
C24,-0.073,1.435,2.159
H25,3.294,-1.516,0.929
C26,-0.618,0.622,-2.549
H27,-1.542,1.464,3.326
C28,-1.000,-0.695,-2.318
H29,-0.382,0.948,-3.552

Bonds of each atom but hydrogen, with their lengths:
O2: C23 1.425, C24 1.351
F3: C14 1.341
F4: C14 1.335
N6: C24 1.267, H27 1.014
C7: H8 1.090, H18 1.090, C22 1.511, C24 1.504
C10: H1 1.087, H19 1.088, S21 1.803, H25 1.088
C11: H17 1.082, C22 1.393, C26 1.387
C12: H15 1.082, C20 1.389, C22 1.394
C14: F3 1.341, F4 1.335, F16 1.340, C28 1.499
F16: C14 1.340
C20: H9 1.080, C12 1.389, C28 1.388
S21: C10 1.803, C23 1.792
C22: C7 1.511, C11 1.393, C12 1.394
C23: O2 1.425, H5 1.086, H13 1.086, S21 1.792
C24: O2 1.351, N6 1.267, C7 1.504
C26: C11 1.387, C28 1.391, H29 1.081
C28: C14 1.499, C20 1.388, C26 1.391

Double bond: N6=C24
Aromatic bonds: C11:C22, C11:C26, C12:C20, C12:C22, C20:C28, C26:C28

SMILES: CSCOC(=N)Cc1ccc(C(F)(F)F)cc1

Atoms in the order of the SMILES: C10, S21, C23, O2, C24, N6, C7, C22, C12, C20, C28, C14, F16, F4, F3, C26, C11